## Conformers, calculated (isolated molecules, atoms numbered as in the SMILES, hydrogens last, ±0.4 kJ/mol)

### CC(=O)NC(C)(C)c1ncn[nH]1

conformer: shape | relative energy (kJ/mol)
- 1: C1-C2-N4-C5 175°; C2-N4-C5-C6 -56°; N4-C5-C8-N9 127°; hydrogen bond N12-H···O3 1.94 Å | 0.00
- 2: C1-C2-N4-C5 180°; C2-N4-C5-C6 -62°; N4-C5-C8-N9 1°; hydrogen bond N4-H···N9 2.14 Å | 10.90

### CC(=O)N[C@](C)([C@H]1C[C@H]2CCNC[C@]21C(F)F)C(C)(C)C

- 1: C1-C2-N4-C5 177°; C2-N4-C5-C6 -31°; N4-C5-C7-C8 -34°; C13-C14-C15-F16 -66°; N4-C5-C18-C19 -50° | 0.00
- 2: C1-C2-N4-C5 -179°; C2-N4-C5-C6 -31°; N4-C5-C7-C8 -33°; C13-C14-C15-F16 -72°; N4-C5-C18-C19 -170° | 0.17
- 3: C1-C2-N4-C5 177°; C2-N4-C5-C6 -171°; N4-C5-C7-C8 -42°; C13-C14-C15-F16 -62°; N4-C5-C18-C19 -34° | 3.79
- 4: C1-C2-N4-C5 180°; C2-N4-C5-C6 -33°; N4-C5-C7-C8 60°; C13-C14-C15-F16 -177°; N4-C5-C18-C19 -52° | 9.79
- 5: C1-C2-N4-C5 174°; C2-N4-C5-C6 -30°; N4-C5-C7-C8 60°; C13-C14-C15-F16 -65°; N4-C5-C18-C19 -168° | 15.82

### CC(=O)N[C@](C)([C@@H]1C[C@H]2CCNC[C@]21C(F)F)C(C)(C)C

- 1: C1-C2-N4-C5 172°; C2-N4-C5-C6 -29°; N4-C5-C7-C8 176°; C13-C14-C15-F16 -67°; N4-C5-C18-C19 69° | 0.00
- 2: C1-C2-N4-C5 -169°; C2-N4-C5-C6 156°; N4-C5-C7-C8 155°; C13-C14-C15-F16 -166°; N4-C5-C18-C19 53° | 7.57
- 3: C1-C2-N4-C5 176°; C2-N4-C5-C6 -36°; N4-C5-C7-C8 57°; C13-C14-C15-F16 -178°; N4-C5-C18-C19 -70° | 9.74
- 4: C1-C2-N4-C5 -177°; C2-N4-C5-C6 3°; N4-C5-C7-C8 160°; C13-C14-C15-F16 -72°; N4-C5-C18-C19 -73° | 12.80
- 5: C1-C2-N4-C5 169°; C2-N4-C5-C6 -29°; N4-C5-C7-C8 174°; C13-C14-C15-F16 67°; N4-C5-C18-C19 -170° | 23.74

### CC(=O)N[C@](C)(CC#N)c1cncc(C)c1C(=O)Oc1cn[nH]c1

- 1: C1-C2-N4-C5 171°; C2-N4-C5-C6 -62°; N4-C5-C7-C8 56°; N4-C5-C10-C11 -144°; C14-C16-C17-O18 -105° | 0.00
- 2: C1-C2-N4-C5 176°; C2-N4-C5-C6 -62°; N4-C5-C7-C8 50°; N4-C5-C10-C11 -149°; C14-C16-C17-O18 63° | 8.26
- 3: C1-C2-N4-C5 170°; C2-N4-C5-C6 58°; N4-C5-C7-C8 -59°; N4-C5-C10-C11 146°; C14-C16-C17-O18 -74° | 9.29
- 4: C1-C2-N4-C5 -172°; C2-N4-C5-C6 173°; N4-C5-C7-C8 46°; N4-C5-C10-C11 -22°; C14-C16-C17-O18 -102° | 16.32
- 5: C1-C2-N4-C5 178°; C2-N4-C5-C6 -46°; N4-C5-C7-C8 -53°; N4-C5-C10-C11 -170°; C14-C16-C17-O18 73° | 16.57

### CC(=O)N[C@](C)(COCCP(C)C)[C@@H]1C[C@H](F)C1

- 1: C1-C2-N4-C5 -170°; C2-N4-C5-C6 -61°; N4-C5-C7-O8 -50°; C5-C7-O8-C9 179°; C7-O8-C9-C10 178° | 0.00
- 2: C1-C2-N4-C5 -172°; C2-N4-C5-C6 176°; N4-C5-C7-O8 61°; C5-C7-O8-C9 -150°; C7-O8-C9-C10 80° | 1.50
- 3: C1-C2-N4-C5 -176°; C2-N4-C5-C6 -58°; N4-C5-C7-O8 -57°; C5-C7-O8-C9 179°; C7-O8-C9-C10 -178° | 3.61
- 4: C1-C2-N4-C5 -177°; C2-N4-C5-C6 -39°; N4-C5-C7-O8 -51°; C5-C7-O8-C9 -175°; C7-O8-C9-C10 81° | 3.75
- 5: C1-C2-N4-C5 -176°; C2-N4-C5-C6 -54°; N4-C5-C7-O8 -55°; C5-C7-O8-C9 -178°; C7-O8-C9-C10 -76° | 4.78

### CC(=O)N[C@](C)(COCCP(C)C)[C@@H]1C[C@@H](F)C1

- 1: C1-C2-N4-C5 -177°; C2-N4-C5-C6 -61°; N4-C5-C7-O8 -58°; C5-C7-O8-C9 167°; C7-O8-C9-C10 -77° | 0.00
- 2: C1-C2-N4-C5 -162°; C2-N4-C5-C6 151°; N4-C5-C7-O8 50°; C5-C7-O8-C9 -170°; C7-O8-C9-C10 172° | 5.79
- 3: C1-C2-N4-C5 167°; C2-N4-C5-C6 -60°; N4-C5-C7-O8 50°; C5-C7-O8-C9 -178°; C7-O8-C9-C10 -179° | 9.61
- 4: C1-C2-N4-C5 178°; C2-N4-C5-C6 -38°; N4-C5-C7-O8 -51°; C5-C7-O8-C9 -176°; C7-O8-C9-C10 -177° | 11.32